## Computed proton affinities (gas phase, 298.15 K, ±0.5 kcal/mol)

### CC(C)(C)c1cocc1C#N

ion formed              atom  proton affinity (kcal/mol)
CC(C)(C)c1cocc1C#[NH+]  N     194.8

### CC(C)(C)c1cocc1C(=O)O

ion formed                 atom  proton affinity (kcal/mol)
CC(C)(C)c1cocc1C(O)=[OH+]  O     199.4

### CC(C)(C)c1cocc1C=O

ion formed              atom  proton affinity (kcal/mol)
CC(C)(C)c1cocc1C=[OH+]  O     202.4

### CC(C)(C)c1cocc1CN

ion formed              atom  proton affinity (kcal/mol)
CC(C)(C)c1cocc1C[NH3+]  N     222.4

### CC(C)(C)c1cocc1N

ion formed             atom  proton affinity (kcal/mol)
CC(C)(C)c1cocc1[NH3+]  N     211.9

### CC(C)(C)c1cocc1S

ion formed             atom  proton affinity (kcal/mol)
CC(C)(C)c1cocc1[SH2+]  S     189.4